Electron affinities of radicals (computed, gas phase, 298.15 K, ±0.4 kcal/mol)

| radical | anion | electron affinity (kcal/mol) |
| --- | --- | --- |
| [NH]C=CC1CCC1 | [NH-]C=CC1CCC1 | 27.6 |
| CC(C)(C)C=C[NH] | CC(C)(C)C=C[NH-] | 28.6 |
| CC(=O)OC=C[NH] | CC(=O)OC=C[NH-] | 33.4 |
| COCC=C[NH] | COCC=C[NH-] | 34.6 |
| [NH]C=CCl | [NH-]C=CCl | 36.0 |
| Cc1ccc(C=C[NH])cc1 | Cc1ccc(C=C[NH-])cc1 | 36.1 |
| CP(C)C=C[NH] | CP(C)C=C[NH-] | 39.2 |
| [CH2]C(=O)OC=CN | [CH2-]C(=O)OC=CN | 46.5 |
| [NH]C=CC(N)=O | [NH-]C=CC(N)=O | 48.3 |
| [NH]C(=O)C=CN | [NH-]C(=O)C=CN | 61.7 |